Calculated electron affinities of radicals (gas phase, 298.15 K, ±0.5 kcal/mol)

{"radical": "CS(=O)[CH]C(=O)OCC(F)(F)F", "anion": "CS(=O)[CH-]C(=O)OCC(F)(F)F", "electron_affinity_kcal_per_mol": 68.5}
{"radical": "CS(=O)[CH]C(=O)OCBr", "anion": "CS(=O)[CH-]C(=O)OCBr", "electron_affinity_kcal_per_mol": 69.9}